Reaction energies (calculated, isolated molecules, 298.15 K, from a machine-learned potential, ±3 kJ/mol)

reaction: ΔH (kJ/mol); Gibbs energy of reaction (kJ/mol)
- COC1CCN(F)CC1 + chlorine, ClCl = COC1CCN(F)CC1Cl + hydrogen chloride, Cl: -121; -119
- COC1CCN(O)CC1 + chlorine, ClCl = ON1CCC(OCCl)CC1 + hydrogen chloride, Cl: -136; -132
- COC1CCN(OC(C)=O)CC1 + chlorine, ClCl = CC(=O)ON1CCC(OCCl)CC1 + hydrogen chloride, Cl: -135; -131
- COC1CCNCC1 + chlorine, ClCl = COC1CCNC(Cl)C1 + hydrogen chloride, Cl: -135; -133
- CON1CCC(Br)CC1 + chlorine, ClCl = CON1CCC(Br)C(Cl)C1 + hydrogen chloride, Cl: -120; -118
- CON1CCC(C#N)CC1 + water, O = CON1CCC(C(N)=O)CC1: -70; -26